Geometry (computed, isolated molecules, Å, at the energy minimum)

22
C9H10BrNO
Br 2.8146 -0.4463 3.3741
C 0.4972 -0.2397 1.7478
C 1.3601 -2.0951 -0.1292
H 0.3997 2.6475 -1.6680
C -1.4660 1.4772 -0.2951
H 0.1848 1.8580 -3.1907
C 2.1769 -1.7945 0.9552
H -2.3290 -0.4644 -0.0653
C 0.1239 -1.4771 -0.2801
H -2.4153 2.0152 -0.3191
C -0.3188 -0.5436 0.6574
H 1.6921 -2.8200 -0.8590
H -0.5023 -1.7083 -1.1306
O -1.6161 0.3400 -2.3970
C -1.6320 0.1695 0.4802
H -2.0663 0.3879 1.4557
C -1.0795 1.2097 -1.7366
C 1.7281 -0.8650 1.8829
H 3.1366 -2.2722 1.0818
N -0.1262 2.0272 -2.2516
H -0.7331 2.1206 0.1942
H 0.1706 0.4734 2.4929
SMILES: NC(=O)CCc1cccc(Br)c1